# Electron affinities of radicals (calculated, gas phase, 298.15 K, from a machine-learned potential, ±0.02 eV)

radical: anion | electron affinity (eV)
CC(=N)O[CH]C(N)=O: CC(=N)O[CH-]C(N)=O | 1.663
CC(=N)OCC([NH])=O: CC(=N)OCC([NH-])=O | 3.219